A distorted molecule: calculated positions (Å), relaxed positions (Å), forces (kcal/mol/Å, ±0.2) and work on the way back, half of force times distance (kcal/mol); atoms in the order of the SMILES, hydrogens last

C[C@@H](OO)C(N)=O

Positions:
C1 0.612 -0.707 1.468
C2 -0.104 0.296 0.519
O3 0.991 0.859 -0.045
O4 0.412 2.009 -0.921
C5 -1.058 -0.461 -0.417
N6 -0.700 -0.451 -1.704
O7 -2.181 -0.678 -0.002
H8 1.299 -0.406 2.110
H9 1.127 -1.699 0.644
H10 -0.145 -1.451 1.887
H11 -0.478 1.013 1.315
H12 0.782 2.654 -0.275
H13 0.183 -0.063 -2.098
H14 -1.177 -0.828 -2.278

Relaxed positions:
C1 0.661 -0.902 1.322
C2 -0.012 0.208 0.541
O3 1.038 0.900 -0.121
O4 0.440 2.077 -0.736
C5 -1.037 -0.379 -0.422
N6 -0.634 -0.486 -1.708
O7 -2.107 -0.778 -0.003
H8 1.353 -0.485 2.050
H9 1.205 -1.563 0.651
H10 -0.103 -1.477 1.840
H11 -0.544 0.891 1.204
H12 0.870 2.769 -0.221
H13 0.180 0.015 -2.014
H14 -1.309 -0.792 -2.384

Forces:
C1 -81.8 -161.1 -132.7
C2 24.9 -31.7 85.2
O3 11.5 33.8 -59.0
O4 30.9 -1.3 41.6
C5 -18.5 78.4 24.9
N6 217.4 131.3 168.1
O7 1.9 -29.6 -2.4
H8 67.4 38.1 61.5
H9 -19.6 73.6 53.1
H10 17.1 35.8 1.3
H11 -23.2 -13.4 -37.5
H12 -13.3 0.1 -25.0
H13 -25.3 -11.0 31.2
H14 -189.4 -143.1 -210.3

Work:
C1 23.4
C2 3.5
O3 3.2
O4 4.2
C5 3.0
N6 4.5
O7 1.6
H8 -1.5
H9 4.4
H10 -0.1
H11 3.7
H12 -1.3
H13 0.9
H14 21.1

Sum of the work: 70.5 kcal/mol. Energy above the relaxed shape: 73.0 kcal/mol